Electron affinities of radicals, calculated (gas phase, 298.15 K, ±0.5 kcal/mol)

radical: anion, electron affinity (kcal/mol)
- O=C[CH]OC(=O)CBr: O=C[CH-]OC(=O)CBr, 56.4
- O=CCOC(=O)[CH]Br: O=CCOC(=O)[CH-]Br, 56.3